Conformers (calculated, isolated molecules, atoms numbered as in the SMILES, hydrogens last, ±0.004 eV):

CC(=O)[C@H]1CCN(Cl)C1

conformer: shape; ΔE (eV)
- 1: C1-C2-C4-C5 -178°; 0.000
- 2: C1-C2-C4-C5 83°; 0.015
- 3: C1-C2-C4-C5 -161°; 0.033
- 4: C1-C2-C4-C5 57°; 0.042
- 5: C1-C2-C4-C5 -70°; 0.043

19
CC(=O)[C@H]1CCN(Cl)C1 conformer 1, 0.000 eV
C 0.819 2.512 0.042
C 0.808 1.187 0.760
O 0.924 1.113 1.962
C 0.627 -0.041 -0.116
C 0.569 -1.376 0.655
C -0.793 -1.964 0.293
N -1.004 -1.406 -1.048
Cl -2.655 -1.614 -1.550
C -0.705 0.017 -0.884
H -0.166 2.702 -0.386
H 1.068 3.307 0.738
H 1.531 2.495 -0.783
H 1.446 -0.047 -0.836
H 1.370 -2.034 0.330
H 0.667 -1.205 1.724
H -0.815 -3.049 0.252
H -1.569 -1.615 0.983
H -1.479 0.512 -0.283
H -0.643 0.505 -1.854

19
CC(=O)[C@H]1CCN(Cl)C1 conformer 2, 0.015 eV
C -0.720 -2.436 0.954
C 0.252 -1.519 0.260
O 1.439 -1.752 0.219
C -0.352 -0.267 -0.348
C -0.509 0.838 0.746
C 0.374 1.975 0.244
N 0.254 1.810 -1.208
Cl 1.445 2.773 -2.027
C 0.526 0.381 -1.415
H -0.186 -3.189 1.524
H -1.385 -1.868 1.605
H -1.344 -2.921 0.202
H -1.335 -0.514 -0.748
H -0.194 0.495 1.730
H -1.546 1.156 0.811
H 1.411 1.840 0.569
H 0.031 2.964 0.539
H 1.576 0.141 -1.226
H 0.264 0.095 -2.430

19
CC(=O)[C@H]1CCN(Cl)C1 conformer 3, 0.033 eV
C -0.111 -2.126 -1.393
C -0.802 -1.345 -0.304
O -1.452 -1.905 0.550
C -0.683 0.178 -0.345
C -0.998 0.821 1.022
C 0.360 1.318 1.539
N 1.313 0.576 0.700
Cl 2.878 1.323 0.742
C 0.736 0.658 -0.642
H -0.223 -1.643 -2.363
H -0.515 -3.133 -1.422
H 0.955 -2.179 -1.171
H -1.368 0.510 -1.128
H -1.439 0.074 1.676
H -1.696 1.647 0.923
H 0.545 1.098 2.586
H 0.473 2.395 1.376
H 0.726 1.691 -1.010
H 1.300 0.042 -1.336

19
CC(=O)[C@H]1CCN(Cl)C1 conformer 4, 0.042 eV
C 0.436 -0.589 2.551
C 1.042 -0.022 1.290
O 1.993 0.724 1.322
C 0.388 -0.453 -0.012
C -1.130 -0.119 -0.046
C -1.334 0.433 -1.449
N -0.089 1.181 -1.623
Cl 0.097 1.685 -3.271
C 0.966 0.226 -1.256
H 1.102 -0.408 3.388
H -0.522 -0.106 2.745
H 0.244 -1.656 2.442
H 0.524 -1.535 -0.080
H -1.757 -0.984 0.157
H -1.365 0.655 0.683
H -2.190 1.096 -1.545
H -1.419 -0.377 -2.185
H 1.120 -0.505 -2.057
H 1.894 0.753 -1.053

CC(=O)N1CC[C@H](C#N)C1

- 1: C1-C2-N4-C5 1°; 0.000
- 2: C1-C2-N4-C5 178°; 0.006
- 3: C1-C2-N4-C5 0°; 0.009
- 4: C1-C2-N4-C5 -179°; 0.021

CC(=O)N1CC[C@H](C(C)C)C1

conformer: shape | ΔE (eV)
- 1: C1-C2-N4-C5 179°; C6-C7-C8-C9 60° | 0.000
- 2: C1-C2-N4-C5 0°; C6-C7-C8-C9 60° | 0.000
- 3: C1-C2-N4-C5 2°; C6-C7-C8-C9 70° | 0.068
- 4: C1-C2-N4-C5 1°; C6-C7-C8-C9 -58° | 0.068
- 5: C1-C2-N4-C5 179°; C6-C7-C8-C9 -58° | 0.069